Conformers (computed, isolated molecules, atoms numbered as in the SMILES, hydrogens last, machine-learned potential, ±0.4 kJ/mol):

**COc1ccc([C@H]2NC(=O)[C@H]2C(N)=O)cc1**

conformer: shape | energy above the lowest (kJ/mol)
1: C1-O2-C3-C4 -178°; C5-C6-C7-N8 -33°; C9-C11-C12-N13 -20°; C11-C12-N13-H25 -4°; hydrogen bond N13-H···O10 2.21 Å | 0.00
2: C1-O2-C3-C4 179°; C5-C6-C7-N8 148°; C9-C11-C12-N13 -20°; C11-C12-N13-H25 -174°; hydrogen bond N13-H···O10 2.21 Å | 0.56

**COc1cc(CCCc2cccnc2)ccn1**

1: C1-O2-C3-C4 -180°; C4-C5-C6-C7 -116°; C5-C6-C7-C8 60°; C6-C7-C8-C9 60°; C7-C8-C9-C10 -115° | 0.00
2: C1-O2-C3-C4 -179°; C4-C5-C6-C7 120°; C5-C6-C7-C8 -60°; C6-C7-C8-C9 -61°; C7-C8-C9-C10 -66° | 0.51
3: C1-O2-C3-C4 180°; C4-C5-C6-C7 -62°; C5-C6-C7-C8 -60°; C6-C7-C8-C9 -59°; C7-C8-C9-C10 -63° | 0.95
4: C1-O2-C3-C4 179°; C4-C5-C6-C7 60°; C5-C6-C7-C8 59°; C6-C7-C8-C9 59°; C7-C8-C9-C10 -117° | 1.88
5: C1-O2-C3-C4 179°; C4-C5-C6-C7 107°; C5-C6-C7-C8 -62°; C6-C7-C8-C9 -178°; C7-C8-C9-C10 86° | 2.81

**C=C[C@]1(Br)CCNc2n[nH]cc2C1**

conformer: shape; energy above the lowest (kJ/mol)
1: C1-C2-C3-Br4 -122°; 0.00
2: C1-C2-C3-Br4 123°; 0.30
3: C1-C2-C3-Br4 2°; 3.28
4: C1-C2-C3-Br4 119°; 13.14
5: C1-C2-C3-Br4 -119°; 13.68

**CC(C)(C)C/C(O)=C\c1cccs1**

conformer: shape | energy above the lowest (kJ/mol)
1: C1-C2-C5-C6 -58°; C2-C5-C6-O7 84°; C5-C6-O7-H25 -179°; C6-C8-C9-C10 -53° | 0.00
2: C1-C2-C5-C6 -64°; C2-C5-C6-O7 76°; C5-C6-O7-H25 179°; C6-C8-C9-C10 104° | 2.29
3: C1-C2-C5-C6 -63°; C2-C5-C6-O7 -81°; C5-C6-O7-H25 2°; C6-C8-C9-C10 52° | 3.86